Reaction thermochemistry (computed, isolated molecules, 298.15 K, from a machine-learned potential, ±3 kJ/mol):

reaction: type | heat of reaction (kJ/mol)
C#CCCC(=O)OCCO + chlorine, ClCl → C#CCC(Cl)C(=O)OCCO + hydrogen chloride, Cl: chlorination of a saturated carbon | -103.4